**Conformers (calculated, gas phase, atoms numbered as in the SMILES, hydrogens last, from a machine-learned potential, ±0.4 kJ/mol)**

C=CCCN(C)/C=C\C(=C)C:

conformer  shape                                                                                       relative energy (kJ/mol)
1          C1-C2-C3-C4 121°; C2-C3-C4-N5 -62°; C3-C4-N5-C6 -72°; C4-N5-C7-C8 -159°; C7-C8-C9-C10 44°   0.0
2          C1-C2-C3-C4 -116°; C2-C3-C4-N5 -176°; C3-C4-N5-C6 -86°; C4-N5-C7-C8 27°; C7-C8-C9-C10 45°   0.8
3          C1-C2-C3-C4 114°; C2-C3-C4-N5 177°; C3-C4-N5-C6 -78°; C4-N5-C7-C8 -152°; C7-C8-C9-C10 47°   1.3
4          C1-C2-C3-C4 123°; C2-C3-C4-N5 -62°; C3-C4-N5-C6 167°; C4-N5-C7-C8 159°; C7-C8-C9-C10 165°   2.1
5          C1-C2-C3-C4 -122°; C2-C3-C4-N5 -65°; C3-C4-N5-C6 161°; C4-N5-C7-C8 163°; C7-C8-C9-C10 159°  2.4

C=CCCN(C)/C=C\C(=O)O:

conformer  shape                                                                                     relative energy (kJ/mol)
1          C1-C2-C3-C4 115°; C2-C3-C4-N5 57°; C3-C4-N5-C6 73°; C4-N5-C7-C8 160°; C7-C8-C9-O10 -13°   0.0
2          C1-C2-C3-C4 115°; C2-C3-C4-N5 173°; C3-C4-N5-C6 80°; C4-N5-C7-C8 2°; C7-C8-C9-O10 2°      1.0
3          C1-C2-C3-C4 -112°; C2-C3-C4-N5 62°; C3-C4-N5-C6 -103°; C4-N5-C7-C8 15°; C7-C8-C9-O10 11°  1.6
4          C1-C2-C3-C4 106°; C2-C3-C4-N5 176°; C3-C4-N5-C6 -75°; C4-N5-C7-C8 -12°; C7-C8-C9-O10 -5°  3.8

C=CCCN(C)/C=C/C1CC1:

conformer  shape                                                                                      relative energy (kJ/mol)
1          C1-C2-C3-C4 115°; C2-C3-C4-N5 174°; C3-C4-N5-C6 67°; C4-N5-C7-C8 148°; C7-C8-C9-C10 105°   0.0
2          C1-C2-C3-C4 -113°; C2-C3-C4-N5 180°; C3-C4-N5-C6 69°; C4-N5-C7-C8 149°; C7-C8-C9-C10 35°   0.2
3          C1-C2-C3-C4 -123°; C2-C3-C4-N5 64°; C3-C4-N5-C6 63°; C4-N5-C7-C8 155°; C7-C8-C9-C10 35°    1.8
4          C1-C2-C3-C4 123°; C2-C3-C4-N5 63°; C3-C4-N5-C6 78°; C4-N5-C7-C8 -147°; C7-C8-C9-C10 -105°  3.0
5          C1-C2-C3-C4 114°; C2-C3-C4-N5 -179°; C3-C4-N5-C6 -71°; C4-N5-C7-C8 9°; C7-C8-C9-C10 -101°  4.5

C=CCCN(C)/C=C\C1CC1:

conformer  shape                                                                                      relative energy (kJ/mol)
1          C1-C2-C3-C4 118°; C2-C3-C4-N5 178°; C3-C4-N5-C6 81°; C4-N5-C7-C8 59°; C7-C8-C9-C10 166°    0.0
2          C1-C2-C3-C4 -116°; C2-C3-C4-N5 176°; C3-C4-N5-C6 74°; C4-N5-C7-C8 -23°; C7-C8-C9-C10 -81°  0.4
3          C1-C2-C3-C4 116°; C2-C3-C4-N5 175°; C3-C4-N5-C6 67°; C4-N5-C7-C8 162°; C7-C8-C9-C10 150°   2.5
4          C1-C2-C3-C4 115°; C2-C3-C4-N5 180°; C3-C4-N5-C6 -70°; C4-N5-C7-C8 -160°; C7-C8-C9-C10 82°  3.5
5          C1-C2-C3-C4 118°; C2-C3-C4-N5 -62°; C3-C4-N5-C6 92°; C4-N5-C7-C8 -37°; C7-C8-C9-C10 -133°  3.6